**Electron affinities of radicals (calculated, gas phase, 298.15 K, machine-learned potential, ±2 kJ/mol)**

radical	anion	electron affinity (kJ/mol)
O=CCC(=O)[N]c1ccccc1	O=CCC(=O)[N-]c1ccccc1	296.6
O=C[CH]C(=O)Nc1ccccc1	O=C[CH-]C(=O)Nc1ccccc1	307.9
[O]B(O)c1cncnc1	[O-]B(O)c1cncnc1	359.7